Bond dissociation enthalpy by substituent (computed, gas phase, 298.15 K, ±0.6 kcal/mol)

| substituent | molecule | product | bond dissociation enthalpy (kcal/mol) |
| --- | --- | --- | --- |
| mercapto | O=C(NC(S)C1CC1)c1ccccc1 | O=C([N]C(S)C1CC1)c1ccccc1 + [H] | 104.7 |
| methyl | CC(NC(=O)c1ccccc1)C1CC1 | CC([N]C(=O)c1ccccc1)C1CC1 + [H] | 105.5 |
| amino | NC(NC(=O)c1ccccc1)C1CC1 | NC([N]C(=O)c1ccccc1)C1CC1 + [H] | 105.8 |
| chloro | O=C(NC(Cl)C1CC1)c1ccccc1 | O=C([N]C(Cl)C1CC1)c1ccccc1 + [H] | 107.2 |
| methylsulfonyl | CS(=O)(=O)C(NC(=O)c1ccccc1)C1CC1 | CS(=O)(=O)C([N]C(=O)c1ccccc1)C1CC1 + [H] | 107.4 |
| acetamido | CC(=O)NC(NC(=O)c1ccccc1)C1CC1 | CC(=O)NC([N]C(=O)c1ccccc1)C1CC1 + [H] | 107.5 |
| acetyl | CC(=O)C(NC(=O)c1ccccc1)C1CC1 | CC(=O)C([N]C(=O)c1ccccc1)C1CC1 + [H] | 107.9 |
| nitro | O=C(NC(C1CC1)[N+](=O)[O-])c1ccccc1 | O=C([N]C(C1CC1)[N+](=O)[O-])c1ccccc1 + [H] | 108.9 |